# Geometry (computed, isolated molecules, Å, at the energy minimum)

18
C6H8N2O2
H 1.2233 1.6737 -3.0876
C 1.1958 1.2175 -2.1001
O -0.4287 -2.4714 3.1878
H -0.3738 -2.9495 0.2394
H -0.7570 2.0073 -1.6077
N -0.3409 -0.8745 -0.0283
H -0.7924 0.4042 -2.3210
N -0.3385 1.1286 0.8809
C -0.3668 0.2477 1.9293
O -0.3980 -3.3317 1.1302
C -0.3668 -0.9860 1.3456
C -0.4004 -2.3071 1.9981
H 1.6956 0.2526 -2.1510
H -0.3430 2.1301 0.9519
C -0.2473 1.0427 -1.6286
H -0.3914 0.5500 2.9590
H 1.7570 1.8530 -1.4158
C -0.3268 0.4127 -0.2820
SMILES: CCc1nc(C(=O)O)c[nH]1